**Reaction enthalpies from bond strengths (computed, isolated molecules, 298.15 K, bond dissociation enthalpies in kJ/mol, machine-learned potential, ±1.9 kJ/mol)**

CC(Br)C(C)(C)C + [H][H] -> C + CC(C)(C)CBr: ΔH -49.4 kJ/mol
  broken: C-C in CC(Br)C(C)(C)C 369.0, H-H in [H][H] 435.4
  formed: C-H in C 438.0, C-H in CC(C)(C)CBr 415.8

CC(Br)C(N)=O + OO -> CC(O)(Br)C(N)=O + O: ΔH -291.9 kJ/mol
  broken: C-H in CC(Br)C(N)=O 380.5, O-O in OO 209.5
  formed: C-O in CC(O)(Br)C(N)=O 385.5, H-O in O 496.4

CC(Br)CCCO + N -> NCC(Br)CCCO + [H][H]: ΔH 77.1 kJ/mol
  broken: C-H in CC(Br)CCCO 417.4, N-H in N 448.6
  formed: C-N in NCC(Br)CCCO 353.5, H-H in [H][H] 435.4